## Computed enthalpies of homolysis (isolated molecules, 298.15 K, ±0.6 kcal/mol)

### COc1cccc(C=CCc2ccccc2)c1

bond	radicals formed	enthalpy of homolysis (kcal/mol)
C-C	COc1c[c]ccc1 + [CH]=CCc1ccccc1	117.0
C-H	COc1[c]ccc(C=CCc2ccccc2)c1 + hydrogen atom, [H]	113.1
C-H	COc1cc[c]c(C=CCc2ccccc2)c1 + hydrogen atom, [H]	113.1
C-H	COc1cccc(C=CCc2[c]cccc2)c1 + hydrogen atom, [H]	112.9
C-H	COc1cccc(C=CCc2cc[c]cc2)c1 + hydrogen atom, [H]	112.9
C-H	COc1c[c]cc(C=CCc2ccccc2)c1 + hydrogen atom, [H]	112.4
C-H	COc1cccc(C=CCc2c[c]ccc2)c1 + hydrogen atom, [H]	112.4
C-H	COc1[c]c(C=CCc2ccccc2)ccc1 + hydrogen atom, [H]	112.1
C-H	COc1cccc(C=[C]Cc2ccccc2)c1 + hydrogen atom, [H]	108.0
C-H	COc1cccc([C]=CCc2ccccc2)c1 + hydrogen atom, [H]	104.0
C-O	methoxy radical, C[O] + [c]1cccc(C=CCc2ccccc2)c1	101.7
C-H	[CH2]Oc1cccc(C=CCc2ccccc2)c1 + hydrogen atom, [H]	97.7
C-C	[CH]=Cc1cccc(OC)c1 + benzyl radical, [CH2]c1ccccc1	88.9
C-C	[CH2]C=Cc1cccc(OC)c1 + phenyl radical, [c]1ccccc1	83.8
C-H	COc1cccc(C=C[CH]c2ccccc2)c1 + hydrogen atom, [H]	78.2
C-O	methyl radical, [CH3] + [O]c1cccc(C=CCc2ccccc2)c1	64.9

### O=C1C=C(C(F)F)C(=O)O1

bond	radicals formed	enthalpy of homolysis (kcal/mol)
C-H	O=C1[C]=C(C(F)F)C(=O)O1 + hydrogen atom, [H]	120.4
C-C	O=C1[C]=CC(=O)O1 + F[CH]F	108.9
C-F	O=C1C=C([CH]F)C(=O)O1 + fluorine atom, [F]	99.7
C-H	O=C1C=C([C](F)F)C(=O)O1 + hydrogen atom, [H]	87.3

### C#Cc1cccc(C(=O)OCC(C)(C)C)c1

bond	radicals formed	enthalpy of homolysis (kcal/mol)
C-C	[C]#C + CC(C)(C)COC(=O)c1c[c]ccc1	139.7
C-H	[C]#Cc1cccc(C(=O)OCC(C)(C)C)c1 + hydrogen atom, [H]	131.2
C-H	C#Cc1[c]c(C(=O)OCC(C)(C)C)ccc1 + hydrogen atom, [H]	114.8
C-H	C#Cc1[c]ccc(C(=O)OCC(C)(C)C)c1 + hydrogen atom, [H]	114.1
C-H	C#Cc1cc[c]c(C(=O)OCC(C)(C)C)c1 + hydrogen atom, [H]	114.1
C-H	C#Cc1c[c]cc(C(=O)OCC(C)(C)C)c1 + hydrogen atom, [H]	113.2
C-C	C#Cc1c[c]ccc1 + CC(C)(C)CO[C]=O	107.5
C-H	C#Cc1cccc(C(=O)OCC([CH2])(C)C)c1 + hydrogen atom, [H]	102.7
C-O	C#Cc1cccc([C]=O)c1 + CC(C)(C)C[O]	100.5
C-H	C#Cc1cccc(C(=O)O[CH]C(C)(C)C)c1 + hydrogen atom, [H]	98.8
C-O	C#Cc1cccc(C([O])=O)c1 + [CH2]C(C)(C)C	91.5
C-C	C#Cc1cccc(C(=O)OC[C](C)C)c1 + methyl radical, [CH3]	87.9
C-C	C#Cc1cccc(C(=O)O[CH2])c1 + tert-butyl radical, C[C](C)C	87.8

### Cc1cccc(NC(=O)CC(C)(C)C)c1

bond	radicals formed	enthalpy of homolysis (kcal/mol)
C-H	Cc1[c]ccc(NC(=O)CC(C)(C)C)c1 + hydrogen atom, [H]	113.3
C-H	Cc1cc[c]c(NC(=O)CC(C)(C)C)c1 + hydrogen atom, [H]	113.2
C-H	Cc1[c]c(NC(=O)CC(C)(C)C)ccc1 + hydrogen atom, [H]	113.0
C-H	Cc1c[c]cc(NC(=O)CC(C)(C)C)c1 + hydrogen atom, [H]	112.6
C-N	Cc1c[c]ccc1 + CC(C)(C)CC([NH])=O	110.2
C-C	methyl radical, [CH3] + CC(C)(C)CC(=O)Nc1c[c]ccc1	103.2
C-H	[CH2]C(C)(C)CC(=O)Nc1cccc(C)c1 + hydrogen atom, [H]	102.1
N-H	Cc1cccc([N]C(=O)CC(C)(C)C)c1 + hydrogen atom, [H]	96.3
C-H	Cc1cccc(NC(=O)[CH]C(C)(C)C)c1 + hydrogen atom, [H]	94.5
C-H	[CH2]c1cccc(NC(=O)CC(C)(C)C)c1 + hydrogen atom, [H]	89.8
C-C	Cc1cccc(N[C]=O)c1 + [CH2]C(C)(C)C	87.6
C-C	C[C](C)CC(=O)Nc1cccc(C)c1 + methyl radical, [CH3]	86.7
C-C	[CH2]C(=O)Nc1cccc(C)c1 + tert-butyl radical, C[C](C)C	82.9
C-N	Cc1cccc([NH])c1 + CC(C)(C)C[C]=O	82.7

### C=CSC(C=C)C(C)(C)C

bond	radicals formed	enthalpy of homolysis (kcal/mol)
C-H	[CH]=CC(SC=C)C(C)(C)C + hydrogen atom, [H]	111.3
C-H	[CH]=CSC(C=C)C(C)(C)C + hydrogen atom, [H]	110.9
C-H	C=[C]C(SC=C)C(C)(C)C + hydrogen atom, [H]	106.9
C-H	C=[C]SC(C=C)C(C)(C)C + hydrogen atom, [H]	103.8
C-H	[CH2]C(C)(C)C(C=C)SC=C + hydrogen atom, [H]	102.2
C-C	C=CS[CH]C(C)(C)C + vinyl radical, [CH]=C	93.7
C-C	C=CSC(C=C)[C](C)C + methyl radical, [CH3]	85.9
C-S	vinyl radical, [CH]=C + C=CC([S])C(C)(C)C	85.7
C-H	C=CS[C](C=C)C(C)(C)C + hydrogen atom, [H]	83.2
C-C	C=C[CH]SC=C + tert-butyl radical, C[C](C)C	68.1
C-S	C=C[S] + C=C[CH]C(C)(C)C	53.3

### CC(C)CC(=O)C=CCc1ccccc1

bond	radicals formed	enthalpy of homolysis (kcal/mol)
C-H	CC(C)CC(=O)C=CCc1cc[c]cc1 + hydrogen atom, [H]	112.9
C-H	CC(C)CC(=O)C=CCc1[c]cccc1 + hydrogen atom, [H]	112.7
C-H	CC(C)CC(=O)C=CCc1c[c]ccc1 + hydrogen atom, [H]	112.6
C-H	CC(C)CC(=O)[C]=CCc1ccccc1 + hydrogen atom, [H]	109.4
C-H	CC(C)CC(=O)C=[C]Cc1ccccc1 + hydrogen atom, [H]	108.2
C-H	[CH2]C(C)CC(=O)C=CCc1ccccc1 + hydrogen atom, [H]	101.7
C-C	CC(C)C[C]=O + [CH]=CCc1ccccc1	97.2
C-H	C[C](C)CC(=O)C=CCc1ccccc1 + hydrogen atom, [H]	96.3
C-H	CC(C)[CH]C(=O)C=CCc1ccccc1 + hydrogen atom, [H]	91.4
C-C	[CH]=CC(=O)CC(C)C + benzyl radical, [CH2]c1ccccc1	89.5
C-C	methyl radical, [CH3] + C[CH]CC(=O)C=CCc1ccccc1	88.3
C-C	[CH2]C=CC(=O)CC(C)C + phenyl radical, [c]1ccccc1	85.8
C-C	[CH2]C(C)C + O=[C]C=CCc1ccccc1	83.7
C-C	isopropyl radical, C[CH]C + [CH2]C(=O)C=CCc1ccccc1	82.1
C-H	CC(C)CC(=O)C=C[CH]c1ccccc1 + hydrogen atom, [H]	79.5

### COC(=O)C1CCCCC1C

bond	radicals formed	enthalpy of homolysis (kcal/mol)
C-H	[CH2]C1CCCCC1C(=O)OC + hydrogen atom, [H]	101.9
C-O	methoxy radical, C[O] + CC1CCCCC1[C]=O	100.1
C-H	COC(=O)C1[CH]CCCC1C + hydrogen atom, [H]	100.0
C-H	[CH2]OC(=O)C1CCCCC1C + hydrogen atom, [H]	99.3
C-H	COC(=O)C1CC[CH]CC1C + hydrogen atom, [H]	99.2
C-H	COC(=O)C1CCC[CH]C1C + hydrogen atom, [H]	99.2
C-H	COC(=O)C1C[CH]CCC1C + hydrogen atom, [H]	99.2
C-H	COC(=O)C1CCCC[C]1C + hydrogen atom, [H]	98.2
C-C	CO[C]=O + CC1[CH]CCCC1	93.2
C-H	COC(=O)[C]1CCCCC1C + hydrogen atom, [H]	92.8
C-C	COC(=O)C1[CH]CCCC1 + methyl radical, [CH3]	90.0
C-O	methyl radical, [CH3] + CC1CCCCC1C([O])=O	87.2

### CC(CN)CC1CC1

bond	radicals formed	enthalpy of homolysis (kcal/mol)
C-H	CC(CN)CC1[CH]C1 + hydrogen atom, [H]	108.6
C-H	CC(CN)C[C]1CC1 + hydrogen atom, [H]	105.5
C-H	[CH2]C(CN)CC1CC1 + hydrogen atom, [H]	101.5
N-H	CC(C[NH])CC1CC1 + hydrogen atom, [H]	99.0
C-C	[CH2]C(C)CN + [CH]1CC1	98.1
C-H	CC([CH]C1CC1)CN + hydrogen atom, [H]	96.9
C-H	C[C](CN)CC1CC1 + hydrogen atom, [H]	96.8
C-H	CC([CH]N)CC1CC1 + hydrogen atom, [H]	92.2
C-C	methyl radical, [CH3] + NC[CH]CC1CC1	88.9
C-N	[CH2]C(C)CC1CC1 + amino radical, [NH2]	85.8
C-C	C[CH]CN + [CH2]C1CC1	85.3
C-C	C[CH]CC1CC1 + [CH2]N	80.6